Enthalpies of isomers of C11H12FNO2 (computed, isolated molecules, 298.15 K, ±1 kJ/mol)

isomer	enthalpy above the lowest of these (kJ/mol)
C/N=C(\Cc1ccc(F)cc1)OC(C)=O	11
C/N=C(/Cc1ccc(F)cc1)OC(C)=O	0